# Conformers (computed, gas phase, atoms numbered as in the SMILES, hydrogens last, machine-learned potential, ±0.4 kJ/mol)

## C=CO[C@H](F)[P@](CC)c1nc(F)nc2onnc12

conformer	shape	ΔE (kJ/mol)
1	C1-C2-O3-C4 11°; C2-O3-C4-F5 -76°; O3-C4-P6-C7 44°; C4-P6-C7-C8 77°; C4-P6-C9-N10 138°	0.0
2	C1-C2-O3-C4 175°; C2-O3-C4-F5 -80°; O3-C4-P6-C7 53°; C4-P6-C7-C8 170°; C4-P6-C9-N10 138°	0.8
3	C1-C2-O3-C4 14°; C2-O3-C4-F5 -77°; O3-C4-P6-C7 65°; C4-P6-C7-C8 -47°; C4-P6-C9-N10 144°	1.4
4	C1-C2-O3-C4 170°; C2-O3-C4-F5 -80°; O3-C4-P6-C7 37°; C4-P6-C7-C8 73°; C4-P6-C9-N10 -39°	1.5
5	C1-C2-O3-C4 174°; C2-O3-C4-F5 -81°; O3-C4-P6-C7 65°; C4-P6-C7-C8 -46°; C4-P6-C9-N10 144°	2.2

## CCC#C[C@]1(Br)O[C@H](N)[C@H]2OCC[C@H](CN)NC[C@]2(F)[C@@H]1OC

conformer	shape	ΔE (kJ/mol)
1	O7-C8-N9-H30 65°; C13-C14-C15-N16 175°; C14-C15-N16-H40 55°; C19-C21-O22-C23 130°; C4 on C5 equatorial; Br6 on C5 axial; N9 on C8 equatorial; O11 on C10 equatorial; C18 on C19 equatorial; F20 on C19 axial; O22 on C21 axial; hydrogen bond N17-H···O22 2.29 Å	0.0
2	O7-C8-N9-H30 91°; C13-C14-C15-N16 180°; C14-C15-N16-H40 -66°; C19-C21-O22-C23 128°; C4 on C5 equatorial; Br6 on C5 axial; N9 on C8 equatorial; O11 on C10 equatorial; C18 on C19 equatorial; F20 on C19 axial; O22 on C21 axial; hydrogen bond N9-H···O11 2.27 Å	6.0
3	O7-C8-N9-H30 -165°; C13-C14-C15-N16 177°; C14-C15-N16-H40 -72°; C19-C21-O22-C23 132°; C4 on C5 equatorial; Br6 on C5 axial; N9 on C8 equatorial; O11 on C10 equatorial; C18 on C19 equatorial; F20 on C19 axial; O22 on C21 axial; hydrogen bond N17-H···N16 2.25 Å	7.1
4	O7-C8-N9-H30 64°; C13-C14-C15-N16 62°; C14-C15-N16-H40 -65°; C19-C21-O22-C23 131°; C4 on C5 equatorial; Br6 on C5 axial; N9 on C8 equatorial; O11 on C10 equatorial; C18 on C19 equatorial; F20 on C19 axial; O22 on C21 axial; hydrogen bond N17-H···O22 2.29 Å	8.3
5	O7-C8-N9-H30 -68°; C13-C14-C15-N16 177°; C14-C15-N16-H40 -72°; C19-C21-O22-C23 132°; C4 on C5 equatorial; Br6 on C5 axial; N9 on C8 equatorial; O11 on C10 equatorial; C18 on C19 equatorial; F20 on C19 axial; O22 on C21 axial; hydrogen bond N17-H···N16 2.26 Å	10.7

## CCC#C[C@]1(Br)O[C@H](N)[C@H]2OCC[C@H](CN)NC[C@@]2(F)[C@H]1OC

conformer	shape	ΔE (kJ/mol)
1	O7-C8-N9-H30 72°; C13-C14-C15-N16 171°; C14-C15-N16-H40 57°; C19-C21-O22-C23 -114°; C4 on C5 equatorial; Br6 on C5 axial; N9 on C8 equatorial; O11 on C10 equatorial; C18 on C19 axial; F20 on C19 equatorial; O22 on C21 equatorial	0.0
2	O7-C8-N9-H30 -169°; C13-C14-C15-N16 -71°; C14-C15-N16-H40 171°; C19-C21-O22-C23 -113°; C4 on C5 equatorial; Br6 on C5 axial; N9 on C8 equatorial; O11 on C10 equatorial; C18 on C19 axial; F20 on C19 equatorial; O22 on C21 equatorial	1.5
3	O7-C8-N9-H30 72°; C13-C14-C15-N16 -73°; C14-C15-N16-H40 -56°; C19-C21-O22-C23 -113°; C4 on C5 equatorial; Br6 on C5 axial; N9 on C8 equatorial; O11 on C10 equatorial; C18 on C19 axial; F20 on C19 equatorial; O22 on C21 equatorial	6.1
4	O7-C8-N9-H30 -57°; C13-C14-C15-N16 57°; C14-C15-N16-H40 168°; C19-C21-O22-C23 -114°; C4 on C5 equatorial; Br6 on C5 axial; N9 on C8 equatorial; O11 on C10 equatorial; C18 on C19 axial; F20 on C19 equatorial; O22 on C21 equatorial	8.6
5	O7-C8-N9-H30 72°; C13-C14-C15-N16 57°; C14-C15-N16-H40 -62°; C19-C21-O22-C23 -115°; C4 on C5 equatorial; Br6 on C5 axial; N9 on C8 equatorial; O11 on C10 equatorial; C18 on C19 axial; F20 on C19 equatorial; O22 on C21 equatorial	9.4

## CCC#C[C@]1(Br)O[C@H](N)[C@H]2OCC[C@@H](CN)NC[C@]2(F)[C@@H]1OC

conformer	shape	ΔE (kJ/mol)
1	O7-C8-N9-H30 -70°; C13-C14-C15-N16 -55°; C14-C15-N16-H40 81°; C19-C21-O22-C23 128°; C4 on C5 equatorial; Br6 on C5 axial; N9 on C8 equatorial; O11 on C10 equatorial; C18 on C19 equatorial; F20 on C19 axial; O22 on C21 axial	0.0
2	O7-C8-N9-H30 68°; C13-C14-C15-N16 -178°; C14-C15-N16-H40 -46°; C19-C21-O22-C23 106°	6.0
3	O7-C8-N9-H30 -65°; C13-C14-C15-N16 -179°; C14-C15-N16-H40 -179°; C19-C21-O22-C23 95°	10.1
4	O7-C8-N9-H30 -177°; C13-C14-C15-N16 -55°; C14-C15-N16-H40 81°; C19-C21-O22-C23 -69°; C4 on C5 equatorial; Br6 on C5 axial; N9 on C8 equatorial; O11 on C10 equatorial; C18 on C19 equatorial; F20 on C19 axial; O22 on C21 axial	10.3
5	O7-C8-N9-H30 -65°; C13-C14-C15-N16 -171°; C14-C15-N16-H40 -170°; C19-C21-O22-C23 131°; C4 on C5 equatorial; Br6 on C5 axial; N9 on C8 equatorial; O11 on C10 equatorial; C18 on C19 equatorial; F20 on C19 axial; O22 on C21 axial	10.6

## FC(F)(F)Oc1cc(C(F)(F)F)on1

conformer	shape	ΔE (kJ/mol)
1	F1-C2-O5-C6 -180°; C2-O5-C6-C7 180°; C7-C8-C9-F10 2°	0.0
2	F1-C2-O5-C6 -180°; C2-O5-C6-C7 0°; C7-C8-C9-F10 -121°	1.3

## CC[C@H](C)c1c(SC)ccc(COc2cccnn2)c1C(F)(F)F

conformer	shape	ΔE (kJ/mol)
1	C1-C2-C3-C4 -178°; C2-C3-C5-C6 58°; C5-C6-S7-C8 -113°; C10-C11-C12-O13 -121°; C11-C12-O13-C14 -172°	0.0
2	C1-C2-C3-C4 -178°; C2-C3-C5-C6 59°; C5-C6-S7-C8 -111°; C10-C11-C12-O13 106°; C11-C12-O13-C14 -80°	1.1
3	C1-C2-C3-C4 -62°; C2-C3-C5-C6 67°; C5-C6-S7-C8 -111°; C10-C11-C12-O13 -106°; C11-C12-O13-C14 -178°	5.1